Molecules relaxed and distorted, calculated positions (Å). Atoms in the order of the SMILES, hydrogens last

## CS(=O)(=O)[C@@H]1N[C@H]1CCl

Relaxed:
17
positions
C -2.041 0.082 0.985
S -1.335 -1.070 -0.146
O -0.747 -2.148 0.602
O -2.294 -1.339 -1.173
C 0.011 -0.171 -0.856
N 1.229 -0.924 -1.147
C 1.213 0.004 -0.016
C 2.048 1.232 -0.181
Cl 1.348 2.568 0.775
H -2.359 0.962 0.435
H -2.902 -0.419 1.424
H -1.311 0.334 1.747
H -0.290 0.570 -1.585
H 1.121 -1.874 -0.797
H 1.176 -0.427 0.977
H 3.061 1.079 0.178
H 2.072 1.542 -1.222

45.0 kcal/mol higher:
17
positions
C -1.977 0.034 0.984
S -1.357 -1.154 -0.173
O -0.734 -2.126 0.610
O -2.300 -1.251 -1.230
C -0.002 -0.145 -0.847
N 1.297 -0.922 -1.168
C 1.218 -0.082 -0.008
C 1.948 1.354 -0.245
Cl 1.358 2.552 0.726
H -2.410 0.919 0.587
H -2.935 -0.352 1.449
H -1.158 0.381 1.685
H -0.300 0.502 -1.599
H 1.175 -1.851 -0.808
H 1.140 -0.458 1.042
H 2.973 1.123 0.300
H 2.238 1.451 -1.185

## C=C[C@@H]([SiH3])N/C=C\Cl

Relaxed:
18
positions
C -1.199 1.242 1.153
C -1.180 1.070 -0.168
C -0.220 0.181 -0.907
Si 0.958 1.195 -1.988
N 0.589 -0.691 -0.070
C -0.030 -1.735 0.589
C 0.372 -2.283 1.740
Cl 1.721 -1.633 2.608
H -1.907 1.917 1.611
H -0.522 0.709 1.807
H -1.882 1.618 -0.789
H -0.788 -0.457 -1.593
H 1.648 0.316 -2.950
H 0.199 2.232 -2.713
H 1.945 1.836 -1.096
H 1.280 -0.217 0.493
H -0.889 -2.158 0.087
H -0.096 -3.141 2.187

2.3 kcal/mol higher:
18
positions
C -1.234 1.217 1.166
C -1.200 1.041 -0.165
C -0.216 0.192 -0.905
Si 0.994 1.190 -1.998
N 0.597 -0.663 -0.056
C -0.029 -1.721 0.576
C 0.374 -2.270 1.744
Cl 1.682 -1.637 2.629
H -1.909 1.903 1.619
H -0.513 0.704 1.786
H -1.888 1.603 -0.769
H -0.824 -0.426 -1.604
H 1.664 0.299 -2.938
H 0.219 2.240 -2.690
H 1.924 1.837 -1.088
H 1.299 -0.214 0.488
H -0.907 -2.153 0.093
H -0.100 -3.140 2.167

## COC(=O)/C(O)=C\C(=O)CF

Relaxed:
18
positions
C -1.551 1.746 -0.764
O -0.938 0.586 -0.179
C -0.330 0.809 0.977
O -0.368 1.850 1.591
C 0.375 -0.381 1.537
O 0.644 -0.242 2.848
C 0.685 -1.512 0.887
C 0.516 -1.811 -0.550
O 0.096 -2.887 -0.920
C 1.000 -0.855 -1.630
F 1.615 0.276 -1.131
H -2.014 1.395 -1.679
H -0.792 2.494 -0.973
H -2.295 2.156 -0.087
H 0.387 0.660 3.087
H 1.090 -2.328 1.470
H 1.723 -1.398 -2.237
H 0.157 -0.558 -2.247

101.6 kcal/mol higher:
18
positions
C -1.585 1.603 -0.736
O -0.924 0.627 -0.225
C -0.360 0.880 0.925
O -0.389 1.802 1.693
C 0.336 -0.371 1.640
O 0.604 -0.197 2.994
C 0.685 -1.534 0.764
C 0.562 -1.793 -0.541
O -0.022 -2.861 -0.973
C 1.125 -0.866 -1.707
F 1.588 0.202 -1.184
H -2.132 1.348 -1.637
H -0.765 2.505 -1.002
H -2.299 2.157 -0.088
H 0.426 0.631 3.101
H 1.172 -2.372 1.471
H 1.761 -1.274 -2.241
H 0.134 -0.510 -2.208

## C[Si](C)(C)c1cccnc1CCl

Relaxed:
26
positions
C -0.802 0.929 -2.204
Si -0.853 0.800 -0.345
C -0.706 2.516 0.389
C -2.489 0.092 0.214
C 0.649 -0.184 0.253
C 1.832 0.536 0.460
C 2.997 -0.103 0.861
C 2.955 -1.474 1.058
N 1.851 -2.200 0.876
C 0.737 -1.571 0.483
C -0.434 -2.494 0.322
Cl -0.849 -2.725 -1.410
H -0.908 -0.050 -2.668
H -1.609 1.570 -2.565
H 0.144 1.360 -2.536
H -1.602 3.089 0.144
H -0.619 2.482 1.476
H 0.148 3.070 -0.002
H -3.269 0.824 -0.008
H -2.513 -0.092 1.289
H -2.747 -0.829 -0.309
H 1.845 1.608 0.313
H 3.912 0.447 1.022
H 3.834 -2.019 1.375
H -1.332 -2.118 0.800
H -0.172 -3.469 0.712

6.8 kcal/mol higher:
26
positions
C -0.802 0.929 -2.204
Si -0.853 0.800 -0.345
C -0.706 2.516 0.389
C -2.489 0.092 0.214
C 0.649 -0.184 0.253
C 1.832 0.536 0.460
C 3.070 -0.059 0.875
C 2.955 -1.474 1.058
N 1.851 -2.200 0.876
C 0.737 -1.571 0.483
C -0.434 -2.494 0.322
Cl -0.849 -2.725 -1.410
H -0.908 -0.050 -2.668
H -1.609 1.570 -2.565
H 0.144 1.360 -2.536
H -1.602 3.089 0.144
H -0.619 2.482 1.476
H 0.148 3.070 -0.002
H -3.269 0.824 -0.008
H -2.513 -0.092 1.289
H -2.747 -0.829 -0.309
H 1.845 1.608 0.313
H 3.912 0.447 1.022
H 3.834 -2.019 1.375
H -1.332 -2.118 0.800
H -0.172 -3.469 0.712

## C=CCCCCc1cccs1

7.1 kcal/mol higher:
25
positions
C -1.567 -3.685 0.454
C -1.736 -2.706 -0.434
C -2.011 -1.279 -0.081
C -0.904 -0.339 -0.551
C -1.212 1.118 -0.244
C -0.093 2.072 -0.671
C 1.204 1.812 0.029
C 2.394 1.411 -0.509
C 3.500 1.198 0.442
C 2.986 1.483 1.728
S 1.338 1.955 1.741
H -1.635 -3.493 1.516
H -1.357 -4.699 0.143
H -1.656 -2.934 -1.492
H -2.131 -1.189 1.002
H -2.956 -0.966 -0.534
H 0.037 -0.627 -0.078
H -0.758 -0.459 -1.630
H -2.137 1.411 -0.747
H -1.391 1.231 0.829
H -0.410 3.102 -0.495
H 0.083 1.971 -1.743
H 2.527 1.254 -1.570
H 4.425 0.909 0.229
H 3.541 1.425 2.649

Relaxed:
25
positions
C -1.567 -3.685 0.454
C -1.736 -2.706 -0.434
C -2.011 -1.279 -0.081
C -0.904 -0.339 -0.551
C -1.212 1.118 -0.244
C -0.093 2.072 -0.671
C 1.204 1.812 0.029
C 2.394 1.411 -0.509
C 3.419 1.223 0.461
C 2.986 1.483 1.728
S 1.338 1.955 1.741
H -1.635 -3.493 1.516
H -1.357 -4.699 0.143
H -1.656 -2.934 -1.492
H -2.131 -1.189 1.002
H -2.956 -0.966 -0.534
H 0.037 -0.627 -0.078
H -0.758 -0.459 -1.630
H -2.137 1.411 -0.747
H -1.391 1.231 0.829
H -0.410 3.102 -0.495
H 0.083 1.971 -1.743
H 2.527 1.254 -1.570
H 4.425 0.909 0.229
H 3.541 1.425 2.649

## C#CCc1ccc(F)s1

Relaxed:
14
positions
C 0.079 -3.339 -0.089
C -0.508 -2.290 -0.148
C -1.204 -1.003 -0.195
C -0.302 0.171 0.052
C -0.171 1.293 -0.709
C 0.748 2.247 -0.174
C 1.275 1.791 0.987
F 2.168 2.411 1.752
S 0.703 0.238 1.457
H 0.600 -4.263 -0.041
H -1.662 -0.871 -1.176
H -2.018 -1.017 0.534
H -0.715 1.437 -1.630
H 1.005 3.194 -0.618

21.3 kcal/mol higher:
14
positions
C 0.115 -3.368 -0.097
C -0.529 -2.330 -0.186
C -1.127 -1.104 -0.214
C -0.352 0.122 0.066
C -0.145 1.290 -0.719
C 0.736 2.248 -0.211
C 1.288 1.742 1.018
F 2.211 2.463 1.682
S 0.744 0.177 1.482
H 0.601 -4.270 -0.157
H -1.620 -0.860 -1.187
H -2.038 -0.974 0.536
H -0.676 1.429 -1.704
H 1.003 3.149 -0.651